# Computed geometry (isolated molecules, Å, at the energy minimum)

40
C16H18N6
H 2.901 -1.357 -1.228
H -3.121 -1.086 1.415
N 1.721 2.272 2.913
C 1.976 -0.124 -2.723
H -2.295 -0.288 2.867
H 2.658 -1.258 1.154
H -0.891 4.257 -2.618
N -1.290 3.425 -2.214
C 2.034 -2.135 0.989
H -2.740 -0.248 -2.006
N -1.424 -0.133 -0.391
C -0.277 -0.188 -1.175
H 2.588 -2.856 0.371
C 0.782 0.445 -3.113
H 0.696 0.959 -4.062
H 1.838 -2.605 1.952
H -1.289 2.638 -2.852
H 2.854 -0.048 -3.346
N 1.134 2.756 1.829
H 0.271 -3.630 -0.414
C -0.136 -2.868 0.263
C -2.664 0.262 -1.051
C -0.767 3.074 -1.023
N -0.321 0.431 -2.352
H -3.500 -0.023 -0.422
H -0.299 -3.320 1.242
C 1.366 1.071 3.367
C 2.001 -0.842 -1.527
N 0.770 -1.737 0.409
H -1.093 -2.529 -0.123
H 1.894 0.740 4.250
C -1.346 -0.001 1.013
C 0.399 0.282 2.759
C 0.185 2.041 1.195
H -2.703 1.339 -1.223
C 0.856 -0.936 -0.750
C -2.304 -0.501 1.809
C -0.381 2.650 0.041
C -0.237 0.768 1.633
H 0.153 -0.697 3.144
SMILES: C=C(c1ccnnc1C#CN)N(C)c1ncccc1N(C)C